# Reaction enthalpies from bond strengths, calculated (gas phase, 298.15 K, bond dissociation enthalpies in kJ/mol, ±2 kJ/mol)

O=C=CCCCO + BrBr → Br + O=C=CCC(Br)CO: ΔH -61.0 kJ/mol
  broken: H-C in O=C=CCCCO 417.6, Br-Br in BrBr 192.5
  formed: H-Br in Br 364.7, C-Br in O=C=CCC(Br)CO 306.4